Electron affinities of radicals (computed, isolated molecules, 298.15 K, from a machine-learned potential, ±0.5 kcal/mol)

radical: anion; electron affinity (kcal/mol)
[NH]Cc1ccc2nc(F)[nH]c2c1: [NH-]Cc1ccc2nc(F)[nH]c2c1; 28.2
NCc1ccc2c(c1)[N]C(F)=N2: NCc1ccc2nc(F)[n-]c2c1; 78.8
CC([O])(O)C(F)(F)F: CC([O-])(O)C(F)(F)F; 74.2
O=C([N]CC1CC1)OCc1ccccc1: O=C([N-]CC1CC1)OCc1ccccc1; 64.0
[CH2]C(=O)C(C)(C)CC1CC1: [CH2-]C(=O)C(C)(C)CC1CC1; 45.7